Conformers of C=C[C@H](OC/C=C/S)Oc1ccccc1 (computed, isolated molecules, atoms numbered as in the SMILES, hydrogens last, from a machine-learned potential, ±0.004 eV)

| conformer | shape | ΔE (eV) |
| --- | --- | --- |
| 1 | C1-C2-C3-O4 -7°; C2-C3-O4-C5 176°; C3-O4-C5-C6 -64°; O4-C5-C6-C7 118°; C6-C7-S8-H24 -3° | 0.000 |
| 2 | C1-C2-C3-O4 -19°; C2-C3-O4-C5 -71°; C3-O4-C5-C6 -99°; O4-C5-C6-C7 120°; C6-C7-S8-H24 3° | 0.007 |
| 3 | C1-C2-C3-O4 -16°; C2-C3-O4-C5 174°; C3-O4-C5-C6 -67°; O4-C5-C6-C7 119°; C6-C7-S8-H24 160° | 0.013 |
| 4 | C1-C2-C3-O4 131°; C2-C3-O4-C5 -56°; C3-O4-C5-C6 -146°; O4-C5-C6-C7 15°; C6-C7-S8-H24 157° | 0.022 |
| 5 | C1-C2-C3-O4 -27°; C2-C3-O4-C5 -65°; C3-O4-C5-C6 -151°; O4-C5-C6-C7 -118°; C6-C7-S8-H24 178° | 0.047 |